Distorted molecules: computed positions (bohr) and forces (hartree/bohr, ±0.00018); atoms in the order of the SMILES, hydrogens last

**CC(=O)CC1=C[C@@H]1CCO**

Energy above the relaxed shape: 0.0701 hartree

C1: at (3.633, -4.910, -0.419); force (0.1580, -0.0694, 0.0066)
C2: at (1.948, -2.955, -0.549); force (-0.0141, 0.1118, -0.0649)
O3: at (2.340, -1.364, -2.305); force (-0.0289, -0.0253, 0.0429)
C4: at (0.041, -2.707, 1.463); force (-0.0685, -0.0344, -0.0484)
C5: at (-2.181, -1.023, 0.917); force (-0.0016, -0.0001, -0.0157)
C6: at (-4.555, -0.713, 0.235); force (0.0282, 0.0093, 0.0047)
C7: at (-2.979, 1.690, 0.738); force (-0.0350, -0.0235, 0.0869)
C8: at (-2.280, 3.566, -1.100); force (0.0585, 0.0333, 0.0201)
C9: at (0.202, 5.070, -0.171); force (-0.0166, -0.0460, -0.0406)
O10: at (2.263, 3.461, 0.364); force (0.0019, -0.0240, -0.0319)
H11: at (3.089, -6.803, -1.008); force (-0.0091, 0.0000, 0.0104)
H12: at (5.497, -4.518, -1.728); force (-0.0526, -0.0046, 0.0233)
H13: at (4.773, -4.928, 1.488); force (-0.0341, -0.0079, -0.0259)
H14: at (0.870, -2.341, 3.147); force (0.0304, 0.0198, 0.0532)
H15: at (-0.682, -4.690, 1.704); force (0.0019, 0.0142, -0.0007)
H16: at (-6.400, -1.373, -0.304); force (0.0023, -0.0031, 0.0012)
H17: at (-3.344, 2.487, 2.806); force (0.0063, -0.0061, -0.0436)
H18: at (-3.668, 5.019, -1.271); force (-0.0145, 0.0053, -0.0123)
H19: at (-1.657, 2.662, -2.761); force (-0.0044, -0.0066, -0.0307)
H20: at (0.613, 6.426, -1.636); force (0.0058, 0.0080, -0.0043)
H21: at (-0.155, 5.919, 1.520); force (-0.0143, 0.0308, 0.0444)
H22: at (2.360, 2.208, -1.053); force (0.0006, 0.0186, 0.0252)

**CC(C)(C)C[C@@H]([SiH3])N=O**

Energy above the relaxed shape: 0.0095 hartree

C1: at (0.390, -0.914, -3.568); force (0.0149, -0.0256, -0.0329)
C2: at (0.044, 1.185, -1.737); force (0.0064, -0.0006, 0.0381)
C3: at (1.774, 3.454, -2.394); force (-0.0548, -0.0045, -0.0191)
C4: at (-2.737, 1.933, -1.644); force (0.0063, 0.0233, -0.0046)
C5: at (0.894, 0.253, 0.947); force (0.0026, 0.0092, -0.0056)
C6: at (-0.715, -1.804, 2.136); force (0.0038, -0.0012, -0.0088)
Si7: at (1.234, -3.799, 4.414); force (-0.0076, -0.0113, -0.0066)
N8: at (-2.917, -0.957, 3.607); force (-0.0150, -0.0360, -0.0052)
O9: at (-2.915, 1.132, 4.428); force (0.0086, 0.0294, 0.0067)
H10: at (-0.117, -0.300, -5.508); force (0.0044, -0.0020, 0.0089)
H11: at (2.402, -1.563, -3.613); force (-0.0138, 0.0063, -0.0012)
H12: at (-0.744, -2.652, -3.257); force (0.0027, 0.0129, 0.0051)
H13: at (1.475, 4.950, -1.079); force (-0.0028, 0.0118, 0.0121)
H14: at (3.687, 3.014, -2.417); force (0.0348, -0.0127, -0.0020)
H15: at (1.168, 4.161, -4.260); force (0.0073, -0.0010, 0.0049)
H16: at (-3.085, 3.466, -0.283); force (0.0027, -0.0037, -0.0047)
H17: at (-3.995, 0.415, -1.154); force (-0.0023, -0.0104, 0.0012)
H18: at (-3.254, 2.610, -3.524); force (-0.0040, 0.0006, 0.0010)
H19: at (2.864, -0.389, 0.816); force (-0.0023, 0.0023, -0.0009)
H20: at (0.873, 1.882, 2.230); force (0.0008, -0.0031, -0.0007)
H21: at (-1.524, -3.122, 0.723); force (0.0037, 0.0048, 0.0082)
H22: at (-0.435, -5.671, 5.673); force (0.0036, 0.0021, -0.0015)
H23: at (2.348, -2.131, 6.274); force (0.0042, 0.0063, 0.0062)
H24: at (3.255, -5.117, 2.967); force (-0.0043, 0.0031, 0.0015)

**COC[C@@H](O)CC(=O)CCCl**

Energy above the relaxed shape: 0.0190 hartree

C1: at (-0.787, 3.801, -3.012); force (0.0000, 0.0005, 0.0004)
O2: at (-0.238, 1.380, -2.043); force (0.0002, -0.0001, 0.0001)
C3: at (-1.593, -0.533, -3.309); force (-0.0003, 0.0003, 0.0001)
C4: at (-0.725, -3.093, -2.356); force (-0.0004, -0.0010, 0.0000)
O5: at (1.683, -3.735, -3.286); force (0.0001, 0.0001, -0.0001)
C6: at (-0.846, -3.264, 0.538); force (0.0002, 0.0004, -0.0007)
C7: at (1.089, -1.585, 1.809); force (-0.0026, -0.0026, 0.0035)
O8: at (3.328, -1.808, 1.344); force (0.0007, 0.0007, 0.0002)
C9: at (0.147, 0.312, 3.714); force (-0.0197, -0.0313, 0.0504)
C10: at (2.202, 2.140, 4.479); force (-0.0017, -0.0025, 0.0037)
Cl11: at (1.004, 4.385, 6.696); force (0.0002, 0.0003, -0.0002)
H12: at (-2.793, 4.254, -2.797); force (0.0000, -0.0001, 0.0001)
H13: at (0.331, 5.158, -1.950); force (-0.0003, -0.0002, -0.0001)
H14: at (-0.288, 3.924, -5.011); force (0.0001, 0.0000, -0.0003)
H15: at (-3.629, -0.306, -2.967); force (0.0002, 0.0000, -0.0001)
H16: at (-1.252, -0.431, -5.346); force (0.0001, -0.0001, 0.0000)
H17: at (-2.037, -4.489, -3.127); force (0.0003, 0.0004, 0.0002)
H18: at (2.920, -3.069, -2.120); force (-0.0001, 0.0000, -0.0001)
H19: at (-0.421, -5.207, 1.079); force (0.0001, 0.0001, 0.0001)
H20: at (-2.745, -2.804, 1.187); force (-0.0002, 0.0001, 0.0003)
H21: at (-0.708, -0.925, 5.685); force (0.0255, 0.0369, -0.0600)
H22: at (-1.456, 1.314, 2.899); force (-0.0019, -0.0017, 0.0033)
H23: at (2.890, 3.191, 2.857); force (-0.0006, -0.0003, -0.0006)
H24: at (3.782, 1.185, 5.368); force (0.0000, 0.0001, -0.0002)

**FC(F)C=C=Cc1ccc(Cl)cc1**

Energy above the relaxed shape: 0.0587 hartree

F1: at (-2.316, -6.917, -5.691); force (-0.0055, -0.0277, -0.0193)
C2: at (-0.914, -5.895, -3.908); force (0.0102, 0.0232, 0.0348)
F3: at (0.137, -7.732, -2.308); force (-0.0134, 0.0116, -0.0233)
C4: at (-2.650, -4.250, -2.379); force (0.0440, 0.0336, -0.0021)
C5: at (-2.178, -1.827, -1.975); force (-0.0048, 0.0105, -0.0158)
C6: at (-1.781, 0.659, -1.873); force (0.0444, -0.0575, 0.0753)
C7: at (-0.233, 1.892, 0.216); force (-0.0118, -0.0956, -0.0134)
C8: at (0.990, 0.308, 2.068); force (-0.0425, 0.0028, -0.0372)
C9: at (2.251, 1.475, 3.955); force (0.0175, 0.0122, -0.0131)
C10: at (2.800, 4.075, 3.999); force (-0.0975, -0.0496, -0.1029)
Cl11: at (4.288, 5.317, 6.232); force (0.0558, 0.0479, 0.0748)
C12: at (1.453, 5.429, 2.088); force (0.0446, 0.0811, 0.0570)
C13: at (-0.050, 4.409, 0.298); force (-0.0022, 0.0121, -0.0214)
H14: at (0.621, -4.813, -4.748); force (0.0026, -0.0053, 0.0003)
H15: at (-4.063, -5.188, -1.418); force (-0.0322, -0.0186, 0.0179)
H16: at (-2.658, 1.903, -2.978); force (-0.0368, 0.0428, -0.0521)
H17: at (0.667, -1.800, 2.058); force (0.0066, 0.0287, -0.0007)
H18: at (3.076, 0.215, 5.159); force (0.0243, -0.0224, 0.0434)
H19: at (1.639, 7.607, 2.275); force (-0.0031, -0.0390, -0.0084)
H20: at (-0.933, 5.448, -1.223); force (-0.0004, 0.0091, 0.0061)

**Nc1ccc(CO[SiH2][N+](=O)[O-])cc1**

Energy above the relaxed shape: 0.0112 hartree

N1: at (2.634, -5.275, -3.648); force (0.1098, 0.0025, -0.0269)
C2: at (1.718, -3.043, -2.812); force (-0.0278, 0.0173, 0.0124)
C3: at (3.029, -0.753, -2.979); force (0.0037, -0.0041, -0.0015)
C4: at (1.886, 1.483, -2.243); force (-0.0012, 0.0003, 0.0007)
C5: at (-0.583, 1.510, -1.320); force (0.0002, 0.0011, -0.0002)
C6: at (-1.732, 3.903, -0.349); force (0.0001, 0.0000, -0.0003)
O7: at (-0.890, 4.503, 2.173); force (0.0001, 0.0000, 0.0005)
Si8: at (-0.068, 2.540, 4.337); force (-0.0003, 0.0001, -0.0001)
N9: at (-2.785, 0.511, 5.206); force (0.0007, 0.0005, -0.0002)
O10: at (-4.842, 0.709, 4.148); force (-0.0005, 0.0000, -0.0002)
O11: at (-2.323, -1.009, 6.907); force (-0.0001, -0.0003, 0.0004)
C12: at (-1.892, -0.772, -1.180); force (-0.0009, -0.0022, 0.0008)
C13: at (-0.765, -3.023, -1.914); force (-0.0043, 0.0094, 0.0039)
H14: at (2.090, -6.859, -2.891); force (-0.0194, -0.0232, 0.0171)
H15: at (4.723, -5.288, -3.609); force (-0.0600, -0.0008, -0.0058)
H16: at (4.945, -0.740, -3.700); force (-0.0005, -0.0001, 0.0000)
H17: at (2.931, 3.238, -2.373); force (0.0001, -0.0003, 0.0000)
H18: at (-3.783, 3.763, -0.295); force (-0.0001, -0.0002, 0.0000)
H19: at (-1.197, 5.516, -1.507); force (0.0001, 0.0000, 0.0000)
H20: at (0.457, 3.975, 6.635); force (0.0001, 0.0000, 0.0000)
H21: at (1.875, 0.688, 3.674); force (0.0001, -0.0001, 0.0000)
H22: at (-3.809, -0.791, -0.463); force (0.0002, 0.0002, 0.0000)
H23: at (-1.810, -4.776, -1.798); force (0.0001, -0.0002, -0.0004)

**C1CC1C1COOC1**

Energy above the relaxed shape: 0.3487 hartree

C1: at (-0.053, 1.152, -3.775); force (0.0826, 0.2008, 0.1141)
C2: at (-2.426, 0.700, -2.935); force (-0.3813, 0.0869, -0.0731)
C3: at (-0.745, -0.269, -1.640); force (0.2201, -0.2224, 0.2019)
C4: at (0.207, 0.482, 1.419); force (-0.0299, 0.0635, -0.1771)
C5: at (-0.760, -0.857, 3.501); force (-0.0838, -0.1776, -0.2088)
O6: at (0.751, -2.597, 4.171); force (0.0198, -0.1091, 0.0461)
O7: at (2.868, -1.285, 4.136); force (0.1235, 0.0388, -0.0252)
C8: at (2.831, -0.291, 1.395); force (0.0580, 0.0320, 0.0717)
H9: at (0.075, 0.673, -5.442); force (0.0438, -0.0544, -0.1620)
H10: at (0.617, 3.519, -3.208); force (-0.0141, -0.0747, -0.0249)
H11: at (-3.917, -0.566, -4.029); force (0.0371, 0.0254, 0.0149)
H12: at (-3.853, 2.119, -1.858); force (0.0382, -0.0195, -0.0288)
H13: at (-0.120, -2.471, -1.949); force (-0.0234, 0.0490, 0.0142)
H14: at (-0.229, 2.658, 0.985); force (0.0154, -0.0420, 0.0341)
H15: at (-1.586, 0.034, 4.600); force (-0.1279, 0.1544, 0.2036)
H16: at (-2.521, -2.616, 2.805); force (0.0261, 0.0591, 0.0095)
H17: at (3.924, 1.408, 1.680); force (0.0128, 0.0031, -0.0052)
H18: at (3.888, -1.471, 0.109); force (-0.0170, -0.0133, -0.0050)

**O=[N+]([O-])[C@@H](O)[C@H](O)C[C@@H]1CO1**

Energy above the relaxed shape: 0.0056 hartree

O1: at (4.606, -2.011, -4.693); force (0.0236, -0.0132, 0.0060)
N2: at (2.452, -1.356, -4.576); force (-0.0173, 0.0199, -0.0156)
O3: at (1.454, 0.166, -6.010); force (-0.0052, 0.0035, -0.0023)
C4: at (0.728, -2.317, -2.557); force (0.0185, 0.0000, 0.0390)
O5: at (1.770, -4.406, -1.416); force (-0.0082, -0.0030, -0.0048)
C6: at (0.316, -0.144, -0.627); force (-0.0022, -0.0059, -0.0216)
O7: at (2.647, 0.151, 0.547); force (0.0118, -0.0016, 0.0040)
C8: at (-1.804, -0.752, 1.189); force (0.0140, -0.0007, 0.0049)
C9: at (-2.252, 1.277, 3.138); force (-0.0061, -0.0116, -0.0007)
C10: at (-1.797, 3.959, 2.769); force (0.0085, -0.0138, -0.0092)
O11: at (-0.048, 2.404, 4.217); force (-0.0070, 0.0113, 0.0053)
H12: at (-0.978, -2.797, -3.452); force (-0.0198, -0.0074, -0.0138)
H13: at (3.127, -3.817, -0.365); force (0.0039, 0.0027, 0.0025)
H14: at (-0.157, 1.499, -1.763); force (-0.0021, 0.0066, -0.0017)
H15: at (2.364, 1.085, 2.084); force (0.0005, 0.0023, 0.0035)
H16: at (-1.309, -2.511, 2.147); force (-0.0021, 0.0001, 0.0019)
H17: at (-3.501, -1.078, 0.133); force (-0.0127, -0.0014, -0.0054)
H18: at (-3.673, 0.756, 4.516); force (0.0004, 0.0013, 0.0029)
H19: at (-2.910, 5.337, 3.722); force (-0.0021, 0.0060, 0.0125)
H20: at (-1.027, 4.543, 0.996); force (0.0036, 0.0047, -0.0077)

**C#CC/C=C\C=N\C(=C)C**

Energy above the relaxed shape: 0.0128 hartree

C1: at (-2.787, 7.138, -4.550); force (-0.0412, 0.0634, -0.1254)
C2: at (-2.191, 6.258, -2.658); force (0.0327, -0.0643, 0.1259)
C3: at (-1.468, 4.990, -0.260); force (0.0241, 0.0472, -0.0023)
C4: at (1.274, 4.279, -0.354); force (0.0157, 0.0021, 0.0019)
C5: at (2.281, 1.970, -0.020); force (0.0131, 0.0088, -0.0034)
C6: at (0.883, -0.335, 0.421); force (-0.0186, 0.0136, 0.0020)
N7: at (2.047, -2.393, 0.688); force (0.0143, -0.0285, -0.0013)
C8: at (0.648, -4.661, 0.918); force (0.0024, 0.0144, 0.0181)
C9: at (-1.230, -5.198, -0.656); force (-0.0105, -0.0148, -0.0148)
C10: at (1.421, -6.248, 3.149); force (-0.0097, 0.0004, -0.0071)
H11: at (-3.408, 8.058, -6.263); force (0.0058, -0.0076, 0.0114)
H12: at (-2.618, 3.449, 0.158); force (-0.0216, -0.0250, 0.0034)
H13: at (-1.666, 6.386, 1.328); force (-0.0019, -0.0110, -0.0137)
H14: at (2.610, 5.845, -0.670); force (-0.0099, -0.0078, 0.0001)
H15: at (4.356, 1.738, -0.125); force (-0.0154, 0.0015, 0.0013)
H16: at (-1.197, -0.280, 0.568); force (0.0054, 0.0010, -0.0024)
H17: at (-1.640, -4.044, -2.300); force (0.0009, 0.0012, 0.0040)
H18: at (-2.254, -6.983, -0.527); force (0.0039, 0.0059, 0.0017)
H19: at (3.405, -6.705, 2.964); force (0.0041, -0.0010, 0.0039)
H20: at (1.087, -5.221, 4.914); force (0.0038, -0.0007, -0.0032)
H21: at (0.304, -7.981, 3.199); force (0.0026, 0.0010, -0.0001)